Electron affinities of radicals (calculated, isolated molecules, 298.15 K, machine-learned potential, ±2 kJ/mol)

radical: anion | electron affinity (kJ/mol)
[CH2]C(=O)OC(C=C)CC(C=C)[Si](C)(C)C: C=CC(CC(C=C)[Si](C)(C)C)OC([CH2-])=O | 195
[CH2]C(=O)N=CC=O: [CH2-]C(=O)N=CC=O | 254